Calculated proton affinities (isolated molecules, 298.15 K, from a machine-learned potential, ±2 kJ/mol)

NCc1nc([N+](=O)[O-])co1

ion formed: atom; proton affinity (kJ/mol)
- [NH3+]Cc1nc([N+](=O)[O-])co1: N; 866.3
- NCc1[nH+]c([N+](=O)[O-])co1: N; 865.1

NCc1ncco1

- NCc1[nH+]cco1: N; 928.3
- [NH3+]Cc1ncco1: N; 906.5

Nc1coc(-c2ccccc2)n1

- Nc1coc(-c2ccccc2)[nH+]1: N; 925.3
- [NH3+]c1coc(-c2ccccc2)n1: N; 868.6